**Bond strengths (calculated, isolated molecules, 298.15 K, ±0.5 kcal/mol)**

Nc1ccc(COC=CC2CO2)cc1:

bond	radicals formed	bond dissociation enthalpy (kcal/mol)
C-H	Nc1c[c]c(COC=CC2CO2)cc1 + hydrogen atom ([H])	113.3
C-H	Nc1[c]cc(COC=CC2CO2)cc1 + hydrogen atom ([H])	113.2
C-H	Nc1ccc(COC=[C]C2CO2)cc1 + hydrogen atom ([H])	110.2
C-C	[CH]=COCc1ccc(N)cc1 + [CH]1CO1	108.8
C-H	Nc1ccc(CO[C]=CC2CO2)cc1 + hydrogen atom ([H])	108.1
C-N	amino radical ([NH2]) + [c]1ccc(COC=CC2CO2)cc1	104.5
C-H	Nc1ccc(COC=CC2[CH]O2)cc1 + hydrogen atom ([H])	103.1
C-C	Nc1cc[c]cc1 + [CH2]OC=CC1CO1	102.2
C-O	Nc1ccc(C[O])cc1 + [CH]=CC1CO1	101.6
C-H	Nc1ccc(COC=C[C]2CO2)cc1 + hydrogen atom ([H])	95.3
N-H	[NH]c1ccc(COC=CC2CO2)cc1 + hydrogen atom ([H])	90.8
C-H	Nc1ccc([CH]OC=CC2CO2)cc1 + hydrogen atom ([H])	86.1
C-O	[CH2]c1ccc(N)cc1 + [O]C=CC1CO1	50.1

Nc1ccc(COC=C[N+](=O)[O-])cc1:

bond	radicals formed	bond dissociation enthalpy (kcal/mol)
C-H	Nc1ccc(COC=[C][N+](=O)[O-])cc1 + hydrogen atom ([H])	116.2
C-H	Nc1[c]cc(COC=C[N+](=O)[O-])cc1 + hydrogen atom ([H])	113.6
C-H	Nc1c[c]c(COC=C[N+](=O)[O-])cc1 + hydrogen atom ([H])	112.6
C-H	Nc1ccc(CO[C]=C[N+](=O)[O-])cc1 + hydrogen atom ([H])	110.4
C-N	amino radical ([NH2]) + O=[N+]([O-])C=COCc1cc[c]cc1	105.3
C-O	Nc1ccc(C[O])cc1 + [CH]=C[N+](=O)[O-]	104.9
C-C	Nc1cc[c]cc1 + [CH2]OC=C[N+](=O)[O-]	104.1
N-H	[NH]c1ccc(COC=C[N+](=O)[O-])cc1 + hydrogen atom ([H])	92.2
C-H	Nc1ccc([CH]OC=C[N+](=O)[O-])cc1 + hydrogen atom ([H])	86.8
C-N	[CH]=COCc1ccc(N)cc1 + O=[N+][O-]	73.8
C-O	[CH2]c1ccc(N)cc1 + [O]C=C[N+](=O)[O-]	57.7

O=C(O)C=COCC(=O)O:

bond	radicals formed	bond dissociation enthalpy (kcal/mol)
C-H	O=C(O)[C]=COCC(=O)O + hydrogen atom ([H])	113.8
O-H	[O]C(=O)COC=CC(=O)O + hydrogen atom ([H])	111.4
O-H	[O]C(=O)C=COCC(=O)O + hydrogen atom ([H])	110.2
C-O	O=[C]COC=CC(=O)O + hydroxyl radical ([OH])	109.1
C-H	O=C(O)C=[C]OCC(=O)O + hydrogen atom ([H])	108.7
C-O	O=[C]C=COCC(=O)O + hydroxyl radical ([OH])	108.0
C-C	O=[C]O + [CH]=COCC(=O)O	107.9
C-O	[CH]=CC(=O)O + [O]CC(=O)O	103.7
C-H	O=C(O)[CH]OC=CC(=O)O + hydrogen atom ([H])	90.7
C-C	[CH2]OC=CC(=O)O + O=[C]O	87.9
C-O	[O]C=CC(=O)O + [CH2]C(=O)O	60.5

O=C(O)CC=COCC(F)(F)F:

bond	radicals formed	bond dissociation enthalpy (kcal/mol)
C-F	O=C(O)CC=COC[C](F)F + fluorine atom ([F])	127.4
C-H	O=C(O)C[C]=COCC(F)(F)F + hydrogen atom ([H])	111.3
C-H	O=C(O)CC=[C]OCC(F)(F)F + hydrogen atom ([H])	110.8
O-H	[O]C(=O)CC=COCC(F)(F)F + hydrogen atom ([H])	109.9
C-O	O=[C]CC=COCC(F)(F)F + hydroxyl radical ([OH])	109.4
C-O	[CH]=CCC(=O)O + [O]CC(F)(F)F	100.8
C-H	O=C(O)CC=CO[CH]C(F)(F)F + hydrogen atom ([H])	97.7
C-C	[CH2]C(=O)O + [CH]=COCC(F)(F)F	97.5
C-C	[CH2]OC=CCC(=O)O + F[C](F)F	95.1
C-H	O=C(O)[CH]C=COCC(F)(F)F + hydrogen atom ([H])	80.3
C-C	O=[C]O + [CH2]C=COCC(F)(F)F	78.3
C-O	[O]C=CCC(=O)O + [CH2]C(F)(F)F	61.3

O=C(O)CC=COCc1ccc(C(F)(F)F)cc1:

bond	radicals formed	bond dissociation enthalpy (kcal/mol)
C-F	O=C(O)CC=COCc1ccc([C](F)F)cc1 + fluorine atom ([F])	119.5
C-H	O=C(O)CC=COCc1c[c]c(C(F)(F)F)cc1 + hydrogen atom ([H])	114.3
C-H	O=C(O)CC=COCc1[c]cc(C(F)(F)F)cc1 + hydrogen atom ([H])	113.4
C-C	O=C(O)CC=COCc1cc[c]cc1 + F[C](F)F	110.9
C-H	O=C(O)C[C]=COCc1ccc(C(F)(F)F)cc1 + hydrogen atom ([H])	110.0
O-H	[O]C(=O)CC=COCc1ccc(C(F)(F)F)cc1 + hydrogen atom ([H])	109.5
C-O	O=[C]CC=COCc1ccc(C(F)(F)F)cc1 + hydroxyl radical ([OH])	109.2
C-H	O=C(O)CC=[C]OCc1ccc(C(F)(F)F)cc1 + hydrogen atom ([H])	108.6
C-C	[CH2]OC=CCC(=O)O + FC(F)(F)c1cc[c]cc1	100.7
C-O	[CH]=CCC(=O)O + [O]Cc1ccc(C(F)(F)F)cc1	100.7
C-C	[CH2]C(=O)O + [CH]=COCc1ccc(C(F)(F)F)cc1	97.8
C-H	O=C(O)CC=CO[CH]c1ccc(C(F)(F)F)cc1 + hydrogen atom ([H])	84.0
C-H	O=C(O)[CH]C=COCc1ccc(C(F)(F)F)cc1 + hydrogen atom ([H])	79.6
C-C	O=[C]O + [CH2]C=COCc1ccc(C(F)(F)F)cc1	77.0
C-O	[O]C=CCC(=O)O + [CH2]c1ccc(C(F)(F)F)cc1	49.5

O=C(O)COC=CC1CO1:

bond	radicals formed	bond dissociation enthalpy (kcal/mol)
O-H	[O]C(=O)COC=CC1CO1 + hydrogen atom ([H])	111.9
C-H	O=C(O)COC=[C]C1CO1 + hydrogen atom ([H])	111.5
C-O	O=[C]COC=CC1CO1 + hydroxyl radical ([OH])	109.8
C-C	[CH]=COCC(=O)O + [CH]1CO1	109.8
C-H	O=C(O)CO[C]=CC1CO1 + hydrogen atom ([H])	108.9
C-H	O=C(O)COC=CC1[CH]O1 + hydrogen atom ([H])	104.8
C-O	[O]CC(=O)O + [CH]=CC1CO1	102.1
C-H	O=C(O)COC=C[C]1CO1 + hydrogen atom ([H])	94.7
C-H	O=C(O)[CH]OC=CC1CO1 + hydrogen atom ([H])	90.5
C-C	O=[C]O + [CH2]OC=CC1CO1	88.7
C-O	[CH2]C(=O)O + [O]C=CC1CO1	56.6

O=CC=COCCCl:

bond	radicals formed	bond dissociation enthalpy (kcal/mol)
C-H	O=C[C]=COCCCl + hydrogen atom ([H])	114.1
C-H	O=CC=[C]OCCCl + hydrogen atom ([H])	111.0
C-O	[CH]=CC=O + [O]CCCl	103.7
C-C	formyl radical ([CH]=O) + [CH]=COCCCl	100.7
C-H	O=CC=COC[CH]Cl + hydrogen atom ([H])	98.3
C-H	O=CC=CO[CH]CCl + hydrogen atom ([H])	96.4
C-H	O=[C]C=COCCCl + hydrogen atom ([H])	89.7
C-C	[CH2]OC=CC=O + [CH2]Cl	87.3
C-Cl	[CH2]COC=CC=O + chlorine atom ([Cl])	83.8
C-O	[O]C=CC=O + [CH2]CCl	67.1

O=CC=COCS:

bond	radicals formed	bond dissociation enthalpy (kcal/mol)
C-H	O=C[C]=COCS + hydrogen atom ([H])	112.9
C-H	O=CC=[C]OCS + hydrogen atom ([H])	109.8
C-O	[CH]=CC=O + [O]CS	102.3
C-C	formyl radical ([CH]=O) + [CH]=COCS	99.7
C-H	O=CC=CO[CH]S + hydrogen atom ([H])	95.9
C-H	O=[C]C=COCS + hydrogen atom ([H])	89.7
S-H	O=CC=COC[S] + hydrogen atom ([H])	87.0
C-S	[CH2]OC=CC=O + sulfanyl radical ([SH])	73.2
C-O	[O]C=CC=O + [CH2]S	61.0